## Geometry and vibrations of CNc1nc(Br)c(C(=O)Cc2ncc(CCO)cn2)[nH]1, C12H14BrN5O2 (computed, gas phase, Å, at the energy minimum)

Frequencies (harmonic, cm-1): 21, 22, 24, 52, 62, 74, 80, 110, 121, 137, 162, 179, 197, 210, 222, 270, 292, 327, 342, 358, 364, 392, 414, 458, 465, 500, 545, 550, 565, 596, 607, 658, 679, 715, 748, 758, 769, 843, 869, 898, 943, 944, 974, 995, 996, 1019, 1050, 1066, 1092, 1098, 1131, 1158, 1161, 1188, 1196, 1220, 1242, 1244, 1256, 1285, 1305, 1313, 1359, 1366, 1385, 1393, 1417, 1423, 1431, 1439, 1469, 1483, 1492, 1504, 1514, 1524, 1537, 1576, 1600, 1640, 1655, 1690, 3015, 3018, 3045, 3071, 3087, 3099, 3111, 3125, 3152, 3154, 3162, 3636, 3646, 3824
Zero-point energy: 165.2 kcal/mol
Entropy at 298.15 K (vibrations below 60 cm^-1 counted as 60): 616.3 J/(mol K)
Rotational constants (GHz): 0.454, 0.117, 0.096

34
CNc1nc(Br)c(C(=O)Cc2ncc(CCO)cn2)[nH]1
C 0.65 1.29 5.77
N 1.99 1.41 5.22
C 2.16 1.38 3.87
N 3.24 1.83 3.25
C 3.02 1.56 1.94
Br 4.30 2.01 0.66
C 1.80 0.95 1.73
C 1.01 0.45 0.62
O -0.08 -0.05 0.85
C 1.56 0.57 -0.78
C 0.59 0.01 -1.77
N 0.72 -1.28 -2.09
C -0.20 -1.78 -2.91
C -1.26 -1.03 -3.42
C -2.33 -1.63 -4.27
C -3.41 -2.29 -3.41
O -4.08 -1.35 -2.58
C -1.26 0.31 -3.04
N -0.35 0.84 -2.23
N 1.26 0.86 3.01
H 0.71 1.41 6.84
H -0.05 2.02 5.36
H 0.26 0.29 5.57
H 2.61 2.06 5.67
H 1.76 1.62 -0.99
H 2.51 0.03 -0.83
H -0.10 -2.83 -3.17
H -1.91 -2.38 -4.94
H -2.80 -0.86 -4.89
H -4.18 -2.72 -4.06
H -2.97 -3.09 -2.82
H -3.47 -1.06 -1.91
H -2.03 0.98 -3.41
H 0.36 0.45 3.19